Bonds broken and formed (calculated, isolated molecules, 298.15 K, bond dissociation enthalpies in kcal/mol, ±0.6 kcal/mol)

CC(C)(C)c1ccc(C(N)=O)c(Cl)c1 + methane, C → chloromethane, CCl + CC(C)(C)c1ccc(C(N)=O)cc1; broken Cl-C in CC(C)(C)c1ccc(C(N)=O)c(Cl)c1 92.7, C-H in methane, C 104.7; formed Cl-C in chloromethane, CCl 83.6, C-H in CC(C)(C)c1ccc(C(N)=O)cc1 110.4; ΔH 197.4 - 194.0 = 3.4 kcal/mol

C#CCCc1cccc(C(C)=O)c1 + hydrogen bromide, Br → C#CCCBr + acetophenone, CC(=O)c1ccccc1; broken C-C in C#CCCc1cccc(C(C)=O)c1 103.9, Br-H in hydrogen bromide, Br 87.2; formed C-Br in C#CCCBr 71.3, C-H in acetophenone, CC(=O)c1ccccc1 112.7; ΔH 191.1 - 184.0 = 7.1 kcal/mol

CC(=O)Oc1ccc(N(C)C)cc1 + hydrogen, [H][H] → methane, C + CN(C)c1ccc(OC=O)cc1; broken C-C in CC(=O)Oc1ccc(N(C)C)cc1 92.7, H-H in hydrogen, [H][H] 104.1; formed C-H in methane, C 104.7, C-H in CN(C)c1ccc(OC=O)cc1 97.4; ΔH 196.8 - 202.1 = -5.3 kcal/mol